Computed conformers (gas phase, atoms numbered as in the SMILES, hydrogens last, from a machine-learned potential, ±0.1 kcal/mol)

**CC(C)N[C@@H]1C[C@H](C)CC[C@@H]1C**

conformer,shape,relative energy (kcal/mol)
1,C1-C2-N4-C5 179°; C2-N4-C5-C6 -173°; N4 on C5 equatorial; C8 on C7 equatorial; C12 on C11 axial,0.00
2,C1-C2-N4-C5 -79°; C2-N4-C5-C6 -76°; N4 on C5 equatorial; C8 on C7 equatorial; C12 on C11 axial,0.32
3,C1-C2-N4-C5 -70°; C2-N4-C5-C6 -123°; N4 on C5 equatorial; C8 on C7 equatorial; C12 on C11 axial,0.82
4,C1-C2-N4-C5 -171°; C2-N4-C5-C6 -104°; N4 on C5 equatorial; C8 on C7 equatorial; C12 on C11 axial,1.40
5,C1-C2-N4-C5 -134°; C2-N4-C5-C6 -68°; N4 on C5 equatorial; C8 on C7 equatorial; C12 on C11 axial,1.53

**CC(C)N[C@@H]1C[C@H](C)CC[C@H]1C**

conformer,shape,relative energy (kcal/mol)
1,C1-C2-N4-C5 168°; C2-N4-C5-C6 -68°; N4 on C5 equatorial; C8 on C7 equatorial; C12 on C11 equatorial,0.00
2,C1-C2-N4-C5 -168°; C2-N4-C5-C6 -128°; N4 on C5 equatorial; C8 on C7 equatorial; C12 on C11 equatorial,0.60
3,C1-C2-N4-C5 105°; C2-N4-C5-C6 -66°; N4 on C5 equatorial; C8 on C7 equatorial; C12 on C11 equatorial,1.17
4,C1-C2-N4-C5 -72°; C2-N4-C5-C6 -99°; N4 on C5 equatorial; C8 on C7 equatorial; C12 on C11 equatorial,2.04

**CC(=O)C(=O)c1nnc[nH]1**

conformer,shape,relative energy (kcal/mol)
1,C1-C2-C4-O5 0°; C2-C4-C6-N7 -180°; hydrogen bond N10-H···O3 2.06 Å,0.00
2,C1-C2-C4-O5 115°; C2-C4-C6-N7 4°,1.30